A distorted molecule: computed positions (Å) and forces (eV/Å, ±0.009); atoms in the order of the SMILES, hydrogens last

## CC(C)(C)/C(CC(F)(F)F)=N\O

Energy above the relaxed shape: 0.962 eV

{"atoms": ["C", "C", "C", "C", "C", "C", "C", "F", "F", "F", "N", "O", "H", "H", "H", "H", "H", "H", "H", "H", "H", "H", "H", "H"],
 "positions": [[-1.095, -1.78, -0.409], [-0.298, -0.49, -0.579], [-1.058, 0.403, -1.543], [1.07, -0.964, -1.157], [-0.141, 0.03, 0.862], [1.184, 0.427, 1.397], [1.631, 1.902, 1.105], [0.753, 2.809, 1.543], [1.715, 2.044, -0.289], [2.874, 2.048, 1.577], [-1.127, 0.458, 1.59], [-2.398, 0.222, 1.041], [-1.103, -2.314, -1.455], [-0.706, -2.586, 0.243], [-2.102, -1.704, -0.169], [-0.426, 1.334, -1.668], [-1.133, -0.044, -2.525], [-1.991, 0.725, -1.146], [1.725, -0.139, -1.213], [0.905, -1.41, -2.127], [1.563, -1.671, -0.44], [1.941, -0.266, 1.085], [1.055, 0.447, 2.502], [-2.975, 0.526, 1.813]],
 "forces": [[0.934, -2.903, -2.824], [0.221, -2.309, 1.019], [2.235, 1.916, 0.129], [-0.719, -0.188, 1.484], [-1.408, 2.021, -1.453], [-0.314, 1.482, 1.86], [-0.553, -2.331, -2.241], [1.29, -0.383, -0.056], [-0.013, 0.426, 1.686], [-0.83, 0.846, 0.097], [0.614, -0.78, -0.005], [-0.966, 0.848, 1.883], [0.014, 0.916, 1.616], [0.399, 0.803, -0.001], [-1.703, 0.686, 0.519], [-0.739, -0.783, -0.058], [-0.199, -0.3, -0.045], [-0.764, -0.039, 0.091], [0.82, 0.952, -0.511], [0.125, -0.173, -0.105], [-0.597, 0.212, -0.834], [0.561, 0.05, 0.074], [0.456, -0.331, -0.586], [1.133, -0.639, -1.736]]}